Conformers, calculated (gas phase, atoms numbered as in the SMILES, hydrogens last, ±0.4 kJ/mol)

NC(=O)/C=C\CC=O

| conformer | shape | relative energy (kJ/mol) |
| --- | --- | --- |
| 1 | H9-N1-C2-O3 179°; N1-C2-C4-C5 180°; C4-C5-C6-C7 180°; C5-C6-C7-O8 1° | 0.00 |
| 2 | H9-N1-C2-O3 -172°; N1-C2-C4-C5 -167°; C4-C5-C6-C7 -85°; C5-C6-C7-O8 -118° | 1.53 |
| 3 | H9-N1-C2-O3 -171°; N1-C2-C4-C5 -178°; C4-C5-C6-C7 71°; C5-C6-C7-O8 14° | 4.10 |
| 4 | H9-N1-C2-O3 -164°; N1-C2-C4-C5 46°; C4-C5-C6-C7 -92°; C5-C6-C7-O8 32°; hydrogen bond N1-H···O8 2.08 Å | 4.88 |

N[C@H](C=O)/C=C/C(F)F

| conformer | shape | relative energy (kJ/mol) |
| --- | --- | --- |
| 1 | H10-N1-C2-C3 -29°; N1-C2-C3-O4 12°; N1-C2-C5-C6 -135°; C5-C6-C7-F8 122° | 0.00 |
| 2 | H10-N1-C2-C3 -146°; N1-C2-C3-O4 12°; N1-C2-C5-C6 4°; C5-C6-C7-F8 123° | 0.30 |
| 3 | H10-N1-C2-C3 50°; N1-C2-C3-O4 0°; N1-C2-C5-C6 -5°; C5-C6-C7-F8 -125° | 1.20 |
| 4 | H10-N1-C2-C3 78°; N1-C2-C3-O4 -150°; N1-C2-C5-C6 -9°; C5-C6-C7-F8 -122° | 3.18 |
| 5 | H10-N1-C2-C3 -150°; N1-C2-C3-O4 12°; N1-C2-C5-C6 -135°; C5-C6-C7-F8 8° | 3.48 |

N[C@H](C=O)/C=C\C(F)F

| conformer | shape | relative energy (kJ/mol) |
| --- | --- | --- |
| 1 | H10-N1-C2-C3 -24°; N1-C2-C3-O4 10°; N1-C2-C5-C6 -144°; C5-C6-C7-F8 65° | 0.00 |
| 2 | H10-N1-C2-C3 -31°; N1-C2-C3-O4 13°; N1-C2-C5-C6 -4°; C5-C6-C7-F8 -73° | 0.78 |
| 3 | H10-N1-C2-C3 65°; N1-C2-C3-O4 5°; N1-C2-C5-C6 -13°; C5-C6-C7-F8 89° | 0.86 |
| 4 | H10-N1-C2-C3 -26°; N1-C2-C3-O4 19°; N1-C2-C5-C6 41°; C5-C6-C7-F8 173° | 4.09 |